# Conformers (computed, gas phase, atoms numbered as in the SMILES, hydrogens last, machine-learned potential, ±0.1 kcal/mol)

## CP(C)C[C@H](O)[C@@H](O)c1ccc([N+](=O)[O-])cc1

conformer,shape,energy above the lowest (kcal/mol)
1,C1-P2-C4-C5 -83°; P2-C4-C5-O6 -62°; C4-C5-O6-H27 50°; C4-C5-C7-O8 175°; C5-C7-O8-H29 -44°; hydrogen bond O8-H···O6 2.12 Å,0.00
2,C1-P2-C4-C5 -87°; P2-C4-C5-O6 62°; C4-C5-O6-H27 -173°; C4-C5-C7-O8 180°; C5-C7-O8-H29 -169°; hydrogen bond O6-H···O8 2.20 Å,0.17
3,C1-P2-C4-C5 101°; P2-C4-C5-O6 49°; C4-C5-O6-H27 -41°; C4-C5-C7-O8 171°; C5-C7-O8-H29 -36°; hydrogen bond O8-H···O6 2.06 Å,1.37
4,C1-P2-C4-C5 167°; P2-C4-C5-O6 64°; C4-C5-O6-H27 -100°; C4-C5-C7-O8 82°; C5-C7-O8-H29 -67°; hydrogen bond O6-H···O8 2.07 Å,1.60
5,C1-P2-C4-C5 175°; P2-C4-C5-O6 -57°; C4-C5-O6-H27 37°; C4-C5-C7-O8 68°; C5-C7-O8-H29 50°; hydrogen bond O8-H···O6 2.20 Å,2.32

## N#Cc1cccc(CO[C@]2(C(=O)O)CCNC2)c1

conformer,shape,energy above the lowest (kcal/mol)
1,C6-C7-C8-O9 -61°; C7-C8-O9-C10 158°; C8-O9-C10-C11 -68°; O9-C10-C11-O12 -10°; C10-C11-O13-H24 -3°; hydrogen bond O13-H···N16 1.83 Å,0.00
2,C6-C7-C8-O9 -121°; C7-C8-O9-C10 -153°; C8-O9-C10-C11 69°; O9-C10-C11-O12 2°; C10-C11-O13-H24 -176°,2.09
3,C6-C7-C8-O9 -137°; C7-C8-O9-C10 -171°; C8-O9-C10-C11 -65°; O9-C10-C11-O12 -7°; C10-C11-O13-H24 179°,2.67
4,C6-C7-C8-O9 -14°; C7-C8-O9-C10 133°; C8-O9-C10-C11 62°; O9-C10-C11-O12 -2°; C10-C11-O13-H24 -178°,2.70
5,C6-C7-C8-O9 -118°; C7-C8-O9-C10 -156°; C8-O9-C10-C11 71°; O9-C10-C11-O12 7°; C10-C11-O13-H24 -178°,3.39

## C=C[C@H](N)OC/C=C/C(F)F

conformer,shape,energy above the lowest (kcal/mol)
1,C1-C2-C3-N4 -128°; C2-C3-N4-H16 -58°; C2-C3-O5-C6 -73°; C3-O5-C6-C7 -174°; O5-C6-C7-C8 -132°,0.00
2,C1-C2-C3-N4 -127°; C2-C3-N4-H16 -179°; C2-C3-O5-C6 -75°; C3-O5-C6-C7 -84°; O5-C6-C7-C8 -7°,0.25
3,C1-C2-C3-N4 -125°; C2-C3-N4-H16 -176°; C2-C3-O5-C6 -65°; C3-O5-C6-C7 111°; O5-C6-C7-C8 2°,0.49
4,C1-C2-C3-N4 111°; C2-C3-N4-H16 -59°; C2-C3-O5-C6 -80°; C3-O5-C6-C7 175°; O5-C6-C7-C8 -129°,0.62
5,C1-C2-C3-N4 117°; C2-C3-N4-H16 -180°; C2-C3-O5-C6 -107°; C3-O5-C6-C7 67°; O5-C6-C7-C8 -124°,0.82

## C=C[C@H](N)OC/C=C\C(F)F

conformer,shape,energy above the lowest (kcal/mol)
1,C1-C2-C3-N4 -128°; C2-C3-N4-H16 -62°; C2-C3-O5-C6 -73°; C3-O5-C6-C7 -79°; O5-C6-C7-C8 -25°,0.00
2,C1-C2-C3-N4 -20°; C2-C3-N4-H16 177°; C2-C3-O5-C6 -81°; C3-O5-C6-C7 -82°; O5-C6-C7-C8 -25°,1.12
3,C1-C2-C3-N4 -128°; C2-C3-N4-H16 -57°; C2-C3-O5-C6 -72°; C3-O5-C6-C7 -153°; O5-C6-C7-C8 9°,1.25
4,C1-C2-C3-N4 -128°; C2-C3-N4-H16 -58°; C2-C3-O5-C6 -72°; C3-O5-C6-C7 -176°; O5-C6-C7-C8 -132°,1.29
5,C1-C2-C3-N4 -19°; C2-C3-N4-H16 -60°; C2-C3-O5-C6 -81°; C3-O5-C6-C7 -174°; O5-C6-C7-C8 -4°,1.96